## Computed reaction enthalpies from bond strengths (gas phase, 298.15 K, bond dissociation enthalpies in kJ/mol, from a machine-learned potential, ±2 kJ/mol)

O=C(CCO)C1CC1 + hydrogen peroxide (OO) → O=C(O)CCO + hydroxycyclopropane (OC1CC1)
Broken: C-C in O=C(CCO)C1CC1 406.5, O-O in hydrogen peroxide (OO) 209.5
Formed: C-O in O=C(O)CCO 462.1, C-O in hydroxycyclopropane (OC1CC1) 429.6
ΔH = 616.0 - 891.7 = -275.7 kJ/mol